Conformers (calculated, isolated molecules, atoms numbered as in the SMILES, hydrogens last, machine-learned potential, ±0.1 kcal/mol)

N/C=N\OC(=O)Cc1ccc([N+](=O)[O-])cc1:

conformer	shape	ΔE (kcal/mol)
1	H17-N1-C2-N3 -11°; C2-N3-O4-C5 173°; N3-O4-C5-O6 -179°; O4-C5-C7-C8 -79°; C5-C7-C8-C9 -59°	0.00
2	H17-N1-C2-N3 169°; C2-N3-O4-C5 173°; N3-O4-C5-O6 178°; O4-C5-C7-C8 -79°; C5-C7-C8-C9 -61°	0.03
3	H17-N1-C2-N3 -11°; C2-N3-O4-C5 180°; N3-O4-C5-O6 180°; O4-C5-C7-C8 -177°; C5-C7-C8-C9 -68°	0.40
4	H17-N1-C2-N3 163°; C2-N3-O4-C5 -156°; N3-O4-C5-O6 3°; O4-C5-C7-C8 -50°; C5-C7-C8-C9 94°	1.23

N/C=N/OC(=O)Cc1ccccc1:

conformer	shape	ΔE (kcal/mol)
1	H14-N1-C2-N3 -151°; C2-N3-O4-C5 -155°; N3-O4-C5-O6 2°; O4-C5-C7-C8 -90°; C5-C7-C8-C9 -63°	0.00
2	H14-N1-C2-N3 151°; C2-N3-O4-C5 -175°; N3-O4-C5-O6 -2°; O4-C5-C7-C8 -85°; C5-C7-C8-C9 -68°	0.17
3	H14-N1-C2-N3 151°; C2-N3-O4-C5 -179°; N3-O4-C5-O6 -2°; O4-C5-C7-C8 -92°; C5-C7-C8-C9 102°	0.19

N/C=N/OC(=O)Cc1cccs1:

conformer	shape	ΔE (kcal/mol)
1	H13-N1-C2-N3 -14°; C2-N3-O4-C5 -159°; N3-O4-C5-O6 0°; O4-C5-C7-C8 -79°; C5-C7-C8-C9 -82°	0.00
2	H13-N1-C2-N3 16°; C2-N3-O4-C5 161°; N3-O4-C5-O6 178°; O4-C5-C7-C8 -76°; C5-C7-C8-C9 -61°	0.04
3	H13-N1-C2-N3 14°; C2-N3-O4-C5 -163°; N3-O4-C5-O6 -1°; O4-C5-C7-C8 -76°; C5-C7-C8-C9 -98°	0.13